Distorted molecules, computed positions (Å) and forces (eV/Å, ±0.009). Atoms in the order of the SMILES, hydrogens last

**FC(F)(F)c1ccc(C2=NOCC2)cc1**

Energy above the relaxed shape: 5.533 eV

atom,x (Å),y (Å),z (Å),Fx (eV/Å),Fy (eV/Å),Fz (eV/Å)
F1,3.878,1.735,-1.902,0.365,-2.305,2.838
C2,2.835,2.471,-1.220,5.750,-2.657,-0.567
F3,3.503,3.154,-0.188,-1.761,-0.942,-1.603
F4,2.788,3.229,-2.277,-4.180,3.557,0.257
C5,1.759,1.474,-0.715,-1.881,8.425,-3.377
C6,2.014,0.221,-0.377,-1.167,0.893,0.593
C7,0.898,-0.464,0.062,0.835,-0.983,-0.244
C8,-0.390,-0.009,0.024,2.701,1.130,-0.331
C9,-1.437,-0.825,0.446,-2.640,-2.796,1.327
N10,-2.623,-0.377,0.610,0.589,1.353,-0.627
O11,-3.399,-1.339,1.116,-4.839,4.208,1.964
C12,-2.840,-2.508,1.159,-1.599,-6.525,-3.114
C13,-1.490,-2.339,0.971,3.373,8.658,7.147
C14,-0.567,1.335,-0.323,1.037,1.501,-1.685
C15,0.385,2.238,-0.833,3.118,-10.117,3.465
H16,3.010,-0.087,-0.285,1.066,-0.810,-0.065
H17,1.209,-1.391,0.405,-0.507,-2.100,0.762
H18,-3.178,-3.054,0.224,-0.064,0.047,0.443
H19,-3.093,-3.235,1.909,-0.565,0.622,1.093
H20,-0.914,-2.804,0.437,5.215,-6.006,-5.998
H21,-0.817,-2.225,1.966,-1.567,-0.395,-1.498
H22,-1.536,1.631,-0.332,-2.868,1.049,0.215
H23,0.273,3.204,-0.987,-0.408,4.199,-0.993

**CO[C@@](O)(CNC(C)=O)c1ccc(Cl)cc1**

Energy above the relaxed shape: 10.224 eV

atom,x (Å),y (Å),z (Å),Fx (eV/Å),Fy (eV/Å),Fz (eV/Å)
C1,-1.847,0.325,1.700,0.556,6.661,1.588
O2,-1.323,-0.193,0.598,-6.838,0.051,-1.363
C3,-0.122,0.108,0.392,7.781,-5.801,-3.431
O4,0.635,-0.617,1.426,0.438,2.746,0.581
C5,0.137,-0.786,-0.858,3.062,-0.793,-6.356
N6,-0.374,-2.156,-0.996,-0.929,-0.437,1.517
C7,0.017,-3.173,-0.177,3.713,-0.218,0.508
C8,-0.551,-4.547,-0.428,-7.782,4.881,3.481
O9,0.964,-3.052,0.672,-2.232,-0.379,-2.030
C10,0.456,1.406,-0.141,4.644,-8.052,9.225
C11,-0.352,2.137,-0.645,-10.836,11.045,-10.548
C12,-0.051,3.498,-1.127,4.932,-4.381,6.367
C13,1.175,3.975,-0.440,-9.829,8.525,-9.875
Cl14,1.673,5.619,-0.852,-0.056,-0.308,0.198
C15,1.872,3.226,0.173,13.155,-7.076,8.001
C16,1.523,1.930,0.465,5.934,-2.404,2.870
H17,-2.875,0.316,1.850,-1.680,-0.698,-0.331
H18,-1.289,0.064,2.495,1.262,-1.740,3.070
H19,-1.549,1.585,1.835,-1.032,-2.800,-0.912
H20,1.024,-1.473,1.155,-0.449,0.068,-0.548
H21,-0.105,-0.324,-2.112,0.148,-0.720,4.067
H22,1.282,-0.984,-1.087,-1.911,0.888,1.124
H23,-1.295,-2.330,-1.369,0.088,0.446,-0.248
H24,-0.044,-5.358,-0.576,3.947,-4.179,-0.042
H25,-1.395,-4.655,-1.185,0.951,0.883,0.739
H26,-1.238,-4.568,0.725,2.018,-0.726,-3.296
H27,-1.350,1.804,-1.058,1.106,-0.053,0.804
H28,-0.583,4.158,-1.611,-3.137,2.799,-2.531
H29,3.120,3.498,0.422,-4.037,-0.377,-0.312
H30,2.360,1.220,1.171,-2.988,2.151,-2.314